Calculated positions (Å), displacements from the relaxed shape (Å), forces (kJ/mol/Å, ±0.9) and work on the way back, half of force times distance (kJ/mol), distorted molecules. Atoms in the order of the SMILES, hydrogens last

CSC=C=CC[N+](=O)[O-]

{"atoms": ["C", "S", "C", "C", "C", "C", "N", "O", "O", "H", "H", "H", "H", "H", "H", "H"],
 "positions": [[-0.061, 1.083, -2.018], [-0.201, 2.66, -1.213], [0.094, 2.152, 0.5], [0.47, 0.999, 0.874], [0.744, -0.281, 1.18], [-0.351, -1.346, 1.477], [-0.391, -2.193, 0.256], [-1.161, -1.995, -0.581], [0.425, -3.17, 0.321], [-0.735, 0.382, -1.615], [-0.125, 1.444, -3.138], [1.071, 0.749, -1.846], [-0.061, 2.973, 1.244], [1.736, -0.651, 1.162], [-0.169, -1.935, 2.374], [-1.349, -0.84, 1.512]],
 "displacements": [[-0.056, -0.057, 0.038], [0.002, -0.031, -0.042], [-0.01, -0.008, 0.032], [0.034, 0.052, 0.049], [0.014, 0.005, 0.023], [-0.015, -0.039, 0.05], [-0.009, 0.057, -0.003], [0.02, 0.008, 0.049], [0.006, 0.001, 0.061], [-0.02, -0.017, 0.082], [0.078, 0.081, -0.037], [0.061, -0.017, 0.102], [-0.056, 0.029, 0.037], [-0.023, -0.03, -0.051], [-0.06, -0.015, 0.081], [-0.032, 0.012, 0.017]],
 "forces": [[380.5, 147.3, -196.6], [-17.0, 11.8, 145.8], [-88.3, 335.0, -59.4], [70.8, -416.6, 89.7], [-158.1, 110.4, 3.2], [-47.8, 249.1, -51.3], [379.7, -345.2, 417.7], [-266.8, 101.1, -334.1], [-105.4, 149.4, -57.9], [-88.2, -86.7, -14.6], [-28.1, -140.7, 201.1], [-239.0, 28.6, -45.7], [21.9, -68.5, -79.2], [83.8, -19.3, 12.8], [16.0, -11.8, -41.8], [85.9, -43.8, 10.4]],
 "work": [[18.6], [3.3], [1.8], [7.4], [0.8], [5.8], [12.2], [10.4], [2.0], [-1.0], [10.5], [9.9], [3.1], [1.0], [2.1], [1.5]]}

Sum of the work: 89.4 kJ/mol. Energy above the relaxed shape: 90.4 kJ/mol

C=CC[C@H](O)CP(C)(C)=O

{"atoms": ["C", "C", "C", "C", "O", "C", "P", "C", "C", "O", "H", "H", "H", "H", "H", "H", "H", "H", "H", "H", "H", "H", "H", "H", "H"],
 "positions": [[-2.807, -1.427, 0.977], [-2.744, -0.59, 0.115], [-2.21, -1.002, -0.999], [-0.67, 0.136, -1.157], [-0.265, -0.024, -2.462], [0.212, -0.394, -0.146], [1.803, 0.769, -0.182], [3.117, -0.069, 0.642], [1.282, 2.021, 0.942], [2.18, 1.039, -1.407], [-3.58, -1.441, 1.914], [-2.716, -2.534, 0.919], [-3.162, 0.498, 0.277], [-2.603, -0.536, -2.152], [-1.686, -1.836, -1.043], [-1.049, 1.07, -0.958], [0.866, 0.509, -2.453], [-0.02, -0.552, 0.862], [0.889, -1.525, -0.553], [3.466, -1.146, 0.107], [2.757, -0.365, 1.792], [3.837, 0.443, 0.898], [0.882, 1.72, 1.963], [1.995, 2.637, 1.05], [0.452, 2.656, 0.496]],
 "displacements": [[0.206, 0.111, -0.063], [0.013, -0.002, -0.026], [-0.238, -0.209, 0.116], [0.034, 0.086, 0.003], [-0.078, 0.021, 0.004], [-0.116, 0.035, -0.014], [0.057, 0.08, -0.091], [0.066, 0.116, -0.141], [0.008, -0.018, -0.06], [0.049, -0.105, 0.044], [0.011, -0.109, -0.015], [-0.056, 0.017, 0.021], [-0.028, 0.083, -0.038], [-0.033, -0.029, -0.169], [0.016, 0.008, 0.19], [-0.072, -0.022, -0.022], [0.203, 0.084, 0.015], [0.094, -0.041, -0.001], [0.213, -0.105, -0.115], [0.099, -0.112, -0.073], [0.048, 0.171, 0.036], [-0.062, -0.042, -0.018], [-0.13, 0.046, -0.032], [-0.11, -0.099, -0.027], [0.031, 0.093, -0.079]],
 "forces": [[-475.8, -887.9, 1162.6], [-342.3, 938.8, -119.6], [325.4, 663.5, -1073.6], [-262.1, -402.2, -78.2], [491.1, 226.4, -25.9], [672.8, -194.5, -170.9], [-635.7, -631.5, 1521.1], [-661.4, -887.3, 86.2], [-631.0, -208.8, 11.4], [413.8, 440.4, -1599.7], [213.7, 121.6, -151.1], [96.8, 89.0, -89.1], [82.5, -212.2, -48.5], [65.2, -174.4, 339.4], [156.5, -394.4, -38.4], [-92.0, 229.1, 59.3], [-426.4, -208.4, -10.9], [-101.4, -11.9, 124.9], [-240.2, 300.0, 95.5], [-100.6, 307.3, 130.6], [40.3, 26.4, -277.7], [739.3, 525.1, 157.3], [69.1, -13.5, -137.4], [527.3, 451.8, 111.5], [75.2, -92.5, 21.1]],
 "work": [[134.9], [1.6], [170.3], [21.9], [16.8], [41.2], [112.6], [79.4], [1.0], [48.2], [4.3], [2.9], [9.0], [27.2], [4.0], [-0.1], [52.1], [4.6], [46.8], [27.0], [1.8], [35.4], [2.6], [52.9], [4.0]]}

Sum of the work: 902.2 kJ/mol. Energy above the relaxed shape: 970.8 kJ/mol